Computed conformers (gas phase, atoms numbered as in the SMILES, hydrogens last, ±0.4 kJ/mol)

**C#C[C@H]1C=CCC[C@H]1c1ccc(C(F)(F)F)cc1**

conformer: shape | relative energy (kJ/mol)
1: C7-C8-C9-C10 -151°; C11-C12-C13-F14 -89° | 0.00
2: C7-C8-C9-C10 -88°; C11-C12-C13-F14 -152° | 4.60
3: C7-C8-C9-C10 -55°; C11-C12-C13-F14 -87° | 8.62

**C#C[C@H]1C=CCC[C@@H]1c1ccc(C(F)(F)F)cc1**

1: C7-C8-C9-C10 -57°; C11-C12-C13-F14 -88° | 0.00
2: C7-C8-C9-C10 124°; C11-C12-C13-F14 -66° | 0.09
3: C7-C8-C9-C10 78°; C11-C12-C13-F14 -35° | 3.79
4: C7-C8-C9-C10 78°; C11-C12-C13-F14 -16° | 3.90
5: C7-C8-C9-C10 -65°; C11-C12-C13-F14 30° | 26.69

**Nc1ccc(CC(=O)O/N=C/C2CC2)cc1**

1: H17-N1-C2-C3 -27°; C4-C5-C6-C7 75°; C5-C6-C7-O8 -95°; C6-C7-O9-N10 -177°; C7-O9-N10-C11 175° | 0.00
2: H17-N1-C2-C3 27°; C4-C5-C6-C7 -111°; C5-C6-C7-O8 -4°; C6-C7-O9-N10 0°; C7-O9-N10-C11 -180° | 0.08
3: H17-N1-C2-C3 156°; C4-C5-C6-C7 69°; C5-C6-C7-O8 -92°; C6-C7-O9-N10 -177°; C7-O9-N10-C11 169° | 0.19
4: H17-N1-C2-C3 -28°; C4-C5-C6-C7 69°; C5-C6-C7-O8 -9°; C6-C7-O9-N10 -179°; C7-O9-N10-C11 -173° | 0.47

**Nc1ccc(CC(=O)O/N=C\C2CC2)cc1**

1: H17-N1-C2-C3 27°; C4-C5-C6-C7 -97°; C5-C6-C7-O8 -91°; C6-C7-O9-N10 -177°; C7-O9-N10-C11 84° | 0.00
2: H17-N1-C2-C3 -156°; C4-C5-C6-C7 -103°; C5-C6-C7-O8 -123°; C6-C7-O9-N10 178°; C7-O9-N10-C11 143° | 0.46
3: H17-N1-C2-C3 -156°; C4-C5-C6-C7 -105°; C5-C6-C7-O8 -105°; C6-C7-O9-N10 179°; C7-O9-N10-C11 162° | 1.28
4: H17-N1-C2-C3 -156°; C4-C5-C6-C7 -131°; C5-C6-C7-O8 -107°; C6-C7-O9-N10 13°; C7-O9-N10-C11 -129° | 1.31
5: H17-N1-C2-C3 -155°; C4-C5-C6-C7 -69°; C5-C6-C7-O8 104°; C6-C7-O9-N10 -180°; C7-O9-N10-C11 -165° | 1.41

**C#CC/C(O)=C\C(=O)OC**

1: C2-C3-C4-O5 -1°; C3-C4-O5-H14 0°; C4-C6-C7-O8 -1°; C6-C7-O9-C10 180° | 0.00
2: C2-C3-C4-O5 -67°; C3-C4-O5-H14 178°; C4-C6-C7-O8 3°; C6-C7-O9-C10 180° | 9.63
3: C2-C3-C4-O5 0°; C3-C4-O5-H14 0°; C4-C6-C7-O8 -180°; C6-C7-O9-C10 -180° | 11.33
4: C2-C3-C4-O5 81°; C3-C4-O5-H14 -176°; C4-C6-C7-O8 -177°; C6-C7-O9-C10 179° | 17.82

18
C#CC/C(O)=C\C(=O)OC conformer 1, 0.00 kJ/mol
C 2.8909 0.3247 3.0651
C 2.0497 0.0102 2.2603
C 1.0320 -0.2793 1.2541
C 0.7016 0.9360 0.4097
O 1.3509 2.0790 0.6895
C -0.1953 0.9423 -0.5918
C -0.9558 -0.2400 -0.9701
O -0.8843 -1.3424 -0.4675
O -1.7911 0.0382 -1.9904
C -2.5772 -1.0714 -2.4293
H 3.6299 0.5647 3.7892
H 1.3585 -1.0891 0.6039
H 0.1216 -0.6420 1.7289
H 1.9590 1.9220 1.4246
H -0.3653 1.8559 -1.1392
H -3.2062 -0.6844 -3.2225
H -1.9367 -1.8670 -2.8015
H -3.1820 -1.4573 -1.6129

18
C#CC/C(O)=C\C(=O)OC conformer 2, 9.63 kJ/mol
C -2.7091 0.2908 -2.7202
C -1.6320 -0.0929 -2.3427
C -0.3299 -0.5617 -1.8686
C 0.4674 0.5562 -1.2679
O 0.8131 1.4627 -2.2077
C 0.8268 0.6892 0.0198
C 0.4796 -0.2482 1.0909
O -0.1229 -1.2931 1.0001
O 0.9432 0.2199 2.2672
C 0.6578 -0.6211 3.3881
H -3.6588 0.6262 -3.0546
H -0.4612 -1.3440 -1.1272
H 0.2386 -0.9601 -2.7109
H 1.2999 2.1820 -1.7950
H 1.4074 1.5507 0.3219
H -0.4151 -0.7549 3.4980
H 1.1248 -1.5941 3.2604
H 1.0704 -0.1076 4.2486

18
C#CC/C(O)=C\C(=O)OC conformer 3, 11.33 kJ/mol
C 0.0834 -2.6155 2.8773
C -0.0709 -1.7886 2.0136
C -0.1714 -0.7932 0.9500
C 1.1555 -0.5632 0.2472
O 2.2092 -1.2759 0.6912
C 1.3716 0.2849 -0.7734
C 0.4064 1.1589 -1.4302
O 0.6877 1.8887 -2.3514
O -0.8472 1.0899 -0.9224
C -1.7865 1.9477 -1.5776
H 0.1839 -3.3417 3.6460
H -0.9147 -1.1045 0.2188
H -0.5280 0.1505 1.3582
H 1.9236 -1.8427 1.4196
H 2.3714 0.3441 -1.1752
H -1.4733 2.9850 -1.4976
H -1.8711 1.6845 -2.6284
H -2.7296 1.7909 -1.0656

18
C#CC/C(O)=C\C(=O)OC conformer 4, 17.82 kJ/mol
C -1.5031 -2.1398 1.9432
C -1.0458 -1.8776 0.8606
C -0.4715 -1.5462 -0.4437
C 0.9780 -1.1741 -0.3173
O 1.7357 -2.2943 -0.2470
C 1.5275 0.0511 -0.2733
C 0.8690 1.3595 -0.2989
O 1.4890 2.3972 -0.3061
O -0.4768 1.3183 -0.2995
C -1.1026 2.6059 -0.3068
H -1.9051 -2.3733 2.8973
H -0.5271 -2.4185 -1.0957
H -1.0287 -0.7322 -0.8930
H 2.6544 -2.0507 -0.0991
H 2.6043 0.1335 -0.1974
H -2.1681 2.4086 -0.2753
H -0.7918 3.1815 0.5607
H -0.8372 3.1511 -1.2088

**CN(O)c1csc(S(N)(=O)=O)c1**

1: C1-N2-O3-H16 -119°; C1-N2-C4-C5 -124°; S6-C7-S8-N9 -82°; C7-S8-N9-H18 -64° | 0.00
2: C1-N2-O3-H16 -120°; C1-N2-C4-C5 -124°; S6-C7-S8-N9 -79°; C7-S8-N9-H18 123° | 1.56
3: C1-N2-O3-H16 -111°; C1-N2-C4-C5 20°; S6-C7-S8-N9 -85°; C7-S8-N9-H18 -65° | 1.93
4: C1-N2-O3-H16 111°; C1-N2-C4-C5 -21°; S6-C7-S8-N9 -83°; C7-S8-N9-H18 -64° | 3.55
5: C1-N2-O3-H16 111°; C1-N2-C4-C5 -19°; S6-C7-S8-N9 -78°; C7-S8-N9-H18 124° | 4.97